Computed enthalpies of isomers (gas phase, 298.15 K)

C10H10F2OS (±0.2 kcal/mol)

isomer: relative enthalpy (kcal/mol)
C=C(CO/C=C/C(F)F)c1cccs1: 0.1
C=C(CO/C=C\C(F)F)c1cccs1: 0.0

C6H10FNO (±0.4 kcal/mol)

N#CCC[C@H](CO)CF: 11.8
N#CC[C@H](F)CCCO: 9.9
NC(=O)[C@H](F)CC1CC1: 6.8
C=CC[C@H](F)CC(N)=O: 0.0

C9H16F2OSi (±0.2 kcal/mol)

C[Si](C)(C)[C@H]1CC[C@H](C(F)F)C1=O: 0.5
C[Si](C)(C)[C@H]1CC[C@@H](C(F)F)C1=O: 0.0

CH4BCl (±0.17 kcal/mol)

BCCl: 39.8
CBCl: 0.0

C18H22N2O3 (±1 kcal/mol)

O=C(Nc1ccco1)Oc1cccc(CNC2CCCCC2)c1: 4.0
CC(=O)c1cc(C(=O)OC2CCCCC2)ccc1N(C)CC#N: 0.0

C18H27F2N3O (±0.3 kcal/mol)

CC(=O)[C@H](N[C@H]1c2[nH]cnc2CC[C@@H]1C(F)F)C1CCCCCC1: 3.7
CC(=O)[C@H](N[C@H]1c2[nH]cnc2CC[C@H]1C(F)F)C1CCCCCC1: 3.1
CC(=O)[C@H](N[C@@H]1c2[nH]cnc2CC[C@H]1C(F)F)C1CCCCCC1: 2.5
CC(=O)[C@H](N[C@@H]1c2[nH]cnc2CC[C@@H]1C(F)F)C1CCCCCC1: 0.0

C7H10O4 (±0.2 kcal/mol)

COC(=O)/C=C\COC(C)=O: 1.1
COC(=O)/C=C/COC(C)=O: 0.0

C12H14O2 (±0.6 kcal/mol)

O=C[C@H](CC1CC1)Oc1ccccc1: 39.7
Cc1ccc(C[C@H](C=O)[C@@H]2CO2)cc1: 35.8
C=CC[C@H](C=O)c1ccc(OC)cc1: 33.9
C=CCC[C@H](C=O)Oc1ccccc1: 33.2
C=C[C@H](CCc1ccccc1)C(=O)O: 2.3
C=C[C@H](Cc1ccc(C)cc1)C(=O)O: 0.0